# Computed vibrations (gas phase, harmonic)

## COC(C[N+](=O)[O-])(OC)[Si](C)(C)C, C7H17NO4Si

Harmonic vibrations (cm^-1): 28, 59, 86, 108, 111, 120, 132, 149, 150, 165, 169, 180, 193, 208, 227, 237, 274, 281, 292, 342, 360, 399, 467, 541, 631, 654, 691, 704, 708, 714, 764, 776, 787, 860, 867, 873, 882, 940, 995, 1035, 1099, 1132, 1156, 1179, 1184, 1222, 1232, 1265, 1288, 1290, 1299, 1338, 1416, 1457, 1461, 1463, 1465, 1468, 1471, 1475, 1479, 1484, 1503, 1511, 1520, 1529, 1607, 3027, 3032, 3034, 3036, 3039, 3109, 3110, 3111, 3112, 3112, 3116, 3118, 3137, 3139, 3142, 3148, 3192
Zero-point energy: 645.2 kJ/mol
Entropy at 298.15 K (vibrations below 60 cm^-1 counted as 60): 554.6 J/(mol K)
Rotational constants (GHz): 0.819, 0.678, 0.513

## c1nnc2c(n1)CCCC2, C7H9N3

Harmonic vibrations (cm^-1): 97, 117, 281, 302, 365, 400, 436, 471, 530, 597, 621, 727, 769, 843, 873, 882, 912, 968, 972, 1013, 1054, 1091, 1108, 1139, 1155, 1214, 1216, 1261, 1274, 1303, 1338, 1373, 1379, 1386, 1404, 1455, 1475, 1482, 1500, 1508, 1572, 1586, 3030, 3034, 3038, 3041, 3095, 3096, 3102, 3105, 3205
Zero-point energy: 413.9 kJ/mol
Entropy at 298.15 K (vibrations below 60 cm^-1 counted as 60): 361.6 J/(mol K)
Rotational constants (GHz): 2.895, 1.204, 0.882

## CS(=O)(=O)c1cc2ccc(Cl)cc2o1, C9H7ClO3S

Harmonic vibrations (cm^-1): 42, 57, 100, 133, 202, 217, 230, 253, 288, 314, 352, 381, 408, 436, 491, 515, 546, 610, 622, 643, 708, 754, 780, 820, 828, 864, 873, 925, 948, 969, 978, 982, 1080, 1108, 1145, 1187, 1211, 1254, 1273, 1320, 1354, 1365, 1397, 1451, 1459, 1463, 1502, 1586, 1628, 1658, 3061, 3167, 3180, 3203, 3220, 3230, 3275
Zero-point energy: 383.1 kJ/mol
Entropy at 298.15 K (vibrations below 60 cm^-1 counted as 60): 460.4 J/(mol K)
Rotational constants (GHz): 1.749, 0.245, 0.226

## C[C@H]1[C@H](/C=N\[C@H]2CC[C@H]3c4nonc4[C@H]3CC2)C[C@H]1/C=N/O, C16H22N4O2

Harmonic vibrations (cm^-1): 26, 42, 58, 79, 93, 106, 116, 132, 148, 172, 203, 211, 229, 244, 254, 274, 283, 306, 316, 354, 368, 391, 421, 454, 499, 517, 540, 564, 565, 577, 582, 596, 645, 670, 694, 710, 723, 739, 814, 824, 828, 835, 857, 880, 905, 915, 917, 927, 947, 956, 987, 992, 1005, 1014, 1024, 1041, 1052, 1081, 1088, 1091, 1120, 1131, 1140, 1154, 1159, 1164, 1176, 1178, 1183, 1213, 1249, 1254, 1260, 1262, 1272, 1277, 1290, 1304, 1321, 1339, 1345, 1361, 1366, 1381, 1387, 1392, 1398, 1405, 1408, 1418, 1422, 1431, 1471, 1480, 1485, 1487, 1490, 1500, 1502, 1506, 1553, 1606, 1694, 1708, 2998, 3026, 3029, 3030, 3034, 3040, 3045, 3049, 3062, 3069, 3075, 3076, 3078, 3084, 3085, 3103, 3104, 3109, 3115, 3127, 3143, 3736
Zero-point energy: 973.4 kJ/mol
Entropy at 298.15 K (vibrations below 60 cm^-1 counted as 60): 596.9 J/(mol K)
Rotational constants (GHz): 0.375, 0.267, 0.198

## CS[C@H]1CC[C@H]([N+](=O)[O-])C1, C6H11NO2S

Harmonic vibrations (cm^-1): 22, 33, 60, 140, 169, 189, 225, 302, 347, 355, 446, 591, 653, 682, 741, 746, 766, 843, 872, 933, 936, 962, 975, 982, 1000, 1037, 1086, 1090, 1184, 1205, 1229, 1265, 1293, 1317, 1326, 1340, 1357, 1365, 1367, 1411, 1474, 1480, 1482, 1491, 1500, 1611, 3045, 3055, 3070, 3080, 3084, 3117, 3128, 3133, 3138, 3147, 3158
Zero-point energy: 454.8 kJ/mol
Entropy at 298.15 K (vibrations below 60 cm^-1 counted as 60): 427.1 J/(mol K)
Rotational constants (GHz): 3.108, 0.597, 0.567